Vibrations (calculated, gas phase, harmonic)

C=C[C@H](Cl)N/C=C/c1ccco1, C9H10ClNO

Frequencies (harmonic, cm-1): 42, 49, 76, 89, 118, 151, 227, 254, 311, 322, 391, 412, 462, 492, 588, 603, 608, 680, 735, 737, 793, 817, 832, 873, 899, 945, 950, 952, 958, 1004, 1030, 1080, 1104, 1176, 1184, 1210, 1232, 1278, 1297, 1311, 1324, 1341, 1357, 1426, 1466, 1539, 1546, 1616, 1700, 1720, 3123, 3152, 3166, 3202, 3206, 3248, 3257, 3268, 3293, 3615
Zero-point energy: 4.701 eV
Entropy at 298.15 K (vibrations below 60 cm^-1 counted as 60): 458.1 J/(mol K)
Rotational constants (GHz): 2.152, 0.322, 0.303

C=C[C@H](Cl)N/C=C\c1ccco1, C9H10ClNO

Frequencies (harmonic, cm-1): 32, 46, 75, 91, 111, 198, 216, 247, 330, 352, 393, 484, 519, 602, 607, 611, 670, 700, 734, 737, 749, 788, 811, 877, 900, 937, 944, 956, 982, 1018, 1031, 1062, 1101, 1125, 1182, 1198, 1240, 1266, 1278, 1309, 1327, 1359, 1419, 1432, 1452, 1500, 1557, 1621, 1688, 1717, 3108, 3159, 3190, 3198, 3218, 3252, 3259, 3270, 3294, 3587
Zero-point energy: 4.719 eV
Entropy at 298.15 K (vibrations below 60 cm^-1 counted as 60): 452.7 J/(mol K)
Rotational constants (GHz): 1.476, 0.417, 0.377

C=C[C@H](F)N/C=C/C, C6H10FN

Frequencies (harmonic, cm-1): 61, 73, 101, 153, 198, 273, 288, 321, 381, 510, 517, 591, 672, 707, 801, 911, 947, 962, 966, 999, 1019, 1066, 1109, 1125, 1217, 1225, 1291, 1315, 1336, 1371, 1381, 1423, 1453, 1489, 1503, 1524, 1700, 1743, 3030, 3064, 3089, 3113, 3145, 3163, 3167, 3185, 3260, 3578
Zero-point energy: 4.123 eV
Entropy at 298.15 K (vibrations below 60 cm^-1 counted as 60): 396.1 J/(mol K)
Rotational constants (GHz): 6.685, 0.819, 0.775

C=C[C@H](F)N/C=C/C#N, C6H7FN2

Frequencies (harmonic, cm-1): 56, 70, 113, 138, 198, 245, 288, 335, 459, 474, 508, 549, 599, 650, 706, 796, 944, 972, 975, 999, 1016, 1041, 1106, 1138, 1250, 1315, 1321, 1346, 1373, 1388, 1454, 1542, 1698, 1703, 2272, 3062, 3166, 3183, 3201, 3217, 3264, 3640
Zero-point energy: 3.333 eV
Entropy at 298.15 K (vibrations below 60 cm^-1 counted as 60): 400.9 J/(mol K)
Rotational constants (GHz): 6.530, 0.654, 0.617

C=C[C@H](F)N/C=C\C#N, C6H7FN2

Frequencies (harmonic, cm-1): 58, 60, 82, 104, 228, 282, 320, 376, 412, 518, 545, 596, 645, 679, 707, 757, 939, 959, 970, 974, 1002, 1015, 1134, 1151, 1215, 1285, 1316, 1357, 1376, 1426, 1454, 1518, 1694, 1704, 2262, 3066, 3166, 3185, 3201, 3248, 3263, 3573
Zero-point energy: 3.337 eV
Entropy at 298.15 K (vibrations below 60 cm^-1 counted as 60): 404.0 J/(mol K)
Rotational constants (GHz): 3.271, 0.810, 0.720